**Computed heats of reaction (gas phase, 298.15 K, from a machine-learned potential, ±0.8 kcal/mol)**

reaction	type	reaction enthalpy (kcal/mol)
O=C(CC1CC1)c1cccc(Cl)c1 + methane, C ⇌ CC(=O)c1cccc(Cl)c1 + methylcyclopropane, CC1CC1	exchange of groups with methane	2.3
O=C(CC1CC1)c1cccc(Cl)c1 + chlorine, ClCl ⇌ O=C(c1cccc(Cl)c1)C(Cl)C1CC1 + hydrogen chloride, Cl	chlorination of a saturated carbon	-27.9
O=C(CC1CC1)c1cccc(Cl)c1 + hydrogen, [H][H] ⇌ OC(CC1CC1)c1cccc(Cl)c1	hydrogenation of the C=O bond	-13.9
O=C(CC1CC1)c1cccc(Cl)c1 + hydrogen cyanide, C#N ⇌ N#CC(O)(CC1CC1)c1cccc(Cl)c1	addition of hydrogen cyanide to the carbonyl group	-9.8
CN(C)C(O)C(O)C=O + hydrogen cyanide, C#N ⇌ CN(C)C(O)C(O)C(O)C#N	addition of hydrogen cyanide to the carbonyl group	-14.9
CN(C)C(O)C(O)C=O ⇌ CN(C)C(O)=CC=O + water, O	loss of water	-14.3
CN(C)C(O)C(O)C=O + hydroxylamine, NO ⇌ CN(C)C(O)C(O)C=NO + water, O	oxime formation	-11.8
CN(C)C(O)C(O)C=O ⇌ CN(C)C=C(O)C=O + water, O	loss of water	0.7
CCOC1CC1CO ⇌ CCOC1CC1C=O + hydrogen, [H][H]	loss of hydrogen from the alcohol	15.0
CCOC1CC1CO + hydrogen, [H][H] ⇌ CCOCCCCO	opening of the three-membered ring with hydrogen	-36.1
CCOC1CC1CO ⇌ C=C1CC1OCC + water, O	loss of water	21.1
CCOC1CC1CO + chlorine, ClCl ⇌ OCC1CC1OCCCl + hydrogen chloride, Cl	chlorination of a saturated carbon	-26.9
CC(=O)CCC(=O)OC(C)CC(C)(C)C + hydrogen, [H][H] ⇌ CC(O)CCC(=O)OC(C)CC(C)(C)C	hydrogenation of the C=O bond	-10.7
CC(=O)CCC(=O)OC(C)CC(C)(C)C + hydrogen cyanide, C#N ⇌ CC(CC(C)(C)C)OC(=O)CCC(C)(O)C#N	addition of hydrogen cyanide to the carbonyl group	-7.5
CC(=O)CCC(=O)OC(C)CC(C)(C)C + methylamine, CN ⇌ CN=C(C)CCC(=O)OC(C)CC(C)(C)C + water, O	imine formation with methylamine	1.4
CC(=O)CCC(=O)OC(C)CC(C)(C)C + methane, C ⇌ CCC(C)(C)C + CCOC(=O)CCC(C)=O	exchange of groups with methane	6.1
O=C(CC(=O)C1CC1)c1ccc(Cl)cc1 + methylamine, CN ⇌ CN=C(CC(=O)C1CC1)c1ccc(Cl)cc1 + water, O	imine formation with methylamine	-0.1
O=C(CC(=O)C1CC1)c1ccc(Cl)cc1 + methane, C ⇌ acetylcyclopropane, CC(=O)C1CC1 + CC(=O)c1ccc(Cl)cc1	exchange of groups with methane	1.7
O=C(CC(=O)C1CC1)c1ccc(Cl)cc1 + methylamine, CN ⇌ CN=C(CC(=O)c1ccc(Cl)cc1)C1CC1 + water, O	imine formation with methylamine	1.7
O=C(CC(=O)C1CC1)c1ccc(Cl)cc1 + chlorine, ClCl ⇌ O=C(CC(=O)C1(Cl)CC1)c1ccc(Cl)cc1 + hydrogen chloride, Cl	chlorination of a saturated carbon	-26.5
COc1ccc(-c2cccc(OC(C)=O)c2)cc1 + methane, C ⇌ ethane, CC + COc1ccc(-c2cccc(OC=O)c2)cc1	exchange of groups with methane	10.2
COc1ccc(-c2cccc(OC(C)=O)c2)cc1 + chlorine, ClCl ⇌ COc1ccc(-c2cccc(OC(C)=O)c2)c(Cl)c1 + hydrogen chloride, Cl	chlorination of the aromatic ring	-27.6
COc1ccc(-c2cccc(OC(C)=O)c2)cc1 + chlorine, ClCl ⇌ COc1ccc(-c2ccc(Cl)c(OC(C)=O)c2)cc1 + hydrogen chloride, Cl	chlorination of the aromatic ring	-28.3
COc1ccc(-c2cccc(OC(C)=O)c2)cc1 + water, O ⇌ acetic acid, CC(=O)O + COc1ccc(-c2cccc(O)c2)cc1	hydrolysis of the C(=O)-O bond	-1.8
C=CCCC(=O)Oc1ccccc1 + hydrogen bromide, Br ⇌ O=C(CCCCBr)Oc1ccccc1	addition of hydrogen bromide to the C=C bond	-17.5
C=CCCC(=O)Oc1ccccc1 + chlorine, ClCl ⇌ C=CCCC(=O)Oc1ccc(Cl)cc1 + hydrogen chloride, Cl	chlorination of the aromatic ring	-28.9
C=CCCC(=O)Oc1ccccc1 + hydrogen chloride, Cl ⇌ O=C(CCCCCl)Oc1ccccc1	addition of hydrogen chloride to the C=C bond	-15.3
C=CCCC(=O)Oc1ccccc1 + chlorine, ClCl ⇌ C=CC(Cl)CC(=O)Oc1ccccc1 + hydrogen chloride, Cl	chlorination of a saturated carbon	-29.5
COCC1CN1C1CCC1 + hydrogen, [H][H] ⇌ CCC(C)N1CC1COC	opening of the four-membered ring with hydrogen	-35.8
COCC1CN1C1CCC1 + hydrogen, [H][H] ⇌ CCCCN1CC1COC	opening of the four-membered ring with hydrogen	-32.5
COCC1CN1C1CCC1 + chlorine, ClCl ⇌ COCC1C(Cl)N1C1CCC1 + hydrogen chloride, Cl	chlorination of a saturated carbon	-29.3
COCC1CN1C1CCC1 + chlorine, ClCl ⇌ COCC1CN1C1(Cl)CCC1 + hydrogen chloride, Cl	chlorination of a saturated carbon	-35.8